**Isomers of C6H12O2 (calculated, gas phase, 298.15 K, from a machine-learned potential, ±0.18 kcal/mol)**

{"isomer": "CO/C=C(/C)COC", "enthalpy_above_the_lowest_of_these_kcal_per_mol": 0.8}
{"isomer": "CO/C=C(\\C)COC", "enthalpy_above_the_lowest_of_these_kcal_per_mol": 0.0}